## Conformers, calculated (gas phase, atoms numbered as in the SMILES, hydrogens last, ±0.4 kJ/mol)

### CO[C@@H]1CC[C@@H](C)[C@@H]1C(F)F

conformer	shape	relative energy (kJ/mol)
1	C1-O2-C3-C4 -79°; C6-C8-C9-F10 61°	0.00
2	C1-O2-C3-C4 -83°; C6-C8-C9-F10 65°	1.02
3	C1-O2-C3-C4 -81°; C6-C8-C9-F10 -176°	1.56
4	C1-O2-C3-C4 -68°; C6-C8-C9-F10 -54°	4.65
5	C1-O2-C3-C4 -69°; C6-C8-C9-F10 -49°	9.12

### CO[C@@H]1CC[C@@H](C)[C@H]1C(F)F

conformer	shape	relative energy (kJ/mol)
1	C1-O2-C3-C4 -164°; C6-C8-C9-F10 62°	0.00
2	C1-O2-C3-C4 -69°; C6-C8-C9-F10 61°	1.96
3	C1-O2-C3-C4 -79°; C6-C8-C9-F10 179°	3.71
4	C1-O2-C3-C4 -170°; C6-C8-C9-F10 -60°	3.71
5	C1-O2-C3-C4 -73°; C6-C8-C9-F10 65°	5.24

### CO[C@@H]1CC[C@H](C)[C@@H]1C(F)F

conformer	shape	relative energy (kJ/mol)
1	C1-O2-C3-C4 -83°; C6-C8-C9-F10 -180°	0.00
2	C1-O2-C3-C4 -68°; C6-C8-C9-F10 -45°	7.64
3	C1-O2-C3-C4 -166°; C6-C8-C9-F10 76°	9.44
4	C1-O2-C3-C4 -165°; C6-C8-C9-F10 -66°	16.17
5	C1-O2-C3-C4 -77°; C6-C8-C9-F10 63°	18.69